Conformers of O=C(/C=C\CCc1ccccc1)CF (computed, isolated molecules, atoms numbered as in the SMILES, hydrogens last, ±0.004 eV):

conformer	shape	energy above the lowest (eV)
1	O1-C2-C3-C4 -35°; C3-C4-C5-C6 -97°; C4-C5-C6-C7 67°; C5-C6-C7-C8 -102°; O1-C2-C13-F14 -171°	0.000
2	O1-C2-C3-C4 -13°; C3-C4-C5-C6 86°; C4-C5-C6-C7 -176°; C5-C6-C7-C8 -96°; O1-C2-C13-F14 178°	0.009
3	O1-C2-C3-C4 14°; C3-C4-C5-C6 -91°; C4-C5-C6-C7 -60°; C5-C6-C7-C8 -80°; O1-C2-C13-F14 -178°	0.025
4	O1-C2-C3-C4 -17°; C3-C4-C5-C6 93°; C4-C5-C6-C7 59°; C5-C6-C7-C8 -100°; O1-C2-C13-F14 179°	0.026